Computed effects of one substituent (isolated molecules, 298.15 K, machine-learned potential, ±2 kJ/mol)

Deprotonation enthalpy:

substituent,molecule,product,deprotonation enthalpy (kJ/mol)
formyl,O=CCOC(=O)NCC(F)(F)F,O=C[CH-]OC(=O)NCC(F)(F)F,1434.9
acetyl,CC(=O)COC(=O)NCC(F)(F)F,CC(=O)[CH-]OC(=O)NCC(F)(F)F,1451.2
methylsulfonyl,CS(=O)(=O)COC(=O)NCC(F)(F)F,CS(=O)(=O)[CH-]OC(=O)NCC(F)(F)F,1509.3
nitro,O=C(NCC(F)(F)F)OC[N+](=O)[O-],O=C(NCC(F)(F)F)O[CH-][N+](=O)[O-],1427.6
carbamoyl,NC(=O)COC(=O)NCC(F)(F)F,NC(=O)[CH-]OC(=O)NCC(F)(F)F,1500.4
carboxy,O=C(O)COC(=O)NCC(F)(F)F,O=C(O)[CH-]OC(=O)NCC(F)(F)F,1512.2
cyano,N#CCOC(=O)NCC(F)(F)F,N#C[CH-]OC(=O)NCC(F)(F)F,1517.9
methoxycarbonyl,COC(=O)COC(=O)NCC(F)(F)F,COC(=O)[CH-]OC(=O)NCC(F)(F)F,1525.5

substituent,molecule,product,deprotonation enthalpy (kJ/mol)
4-fluorophenyl,N#CNC(C(=O)O)c1ccc(F)cc1,N#C[N-]C(C(=O)O)c1ccc(F)cc1,1351.6
aminomethyl,N#CNC(CN)C(=O)O,N#C[N-]C(CN)C(=O)O,1396.3
4-cyanophenyl,N#CNC(C(=O)O)c1ccc(C#N)cc1,N#C[N-]C(C(=O)O)c1ccc(C#N)cc1,1328.7
2-furyl,N#CNC(C(=O)O)c1ccco1,N#C[N-]C(C(=O)O)c1ccco1,1366.7
trifluoromethoxy,N#CNC(OC(F)(F)F)C(=O)O,N#C[N-]C(OC(F)(F)F)C(=O)O,1321.0
H,N#CNCC(=O)O,N#C[N-]CC(=O)O,1375.3

Proton affinity:

substituent,molecule,product,proton affinity (kJ/mol)
carboxy,O=C(O)CC(=O)S,O=C(O)CC(=[OH+])S,842.0
trifluoromethyl,O=C(S)CC(F)(F)F,[OH+]=C(S)CC(F)(F)F,778.0
H,CC(=O)S,CC(=[OH+])S,800.7
2-thienyl,O=C(S)Cc1cccs1,[OH+]=C(S)Cc1cccs1,834.9
4-cyanophenyl,N#Cc1ccc(CC(=O)S)cc1,N#Cc1ccc(CC(=[OH+])S)cc1,805.7
oxiranyl,O=C(S)CC1CO1,[OH+]=C(S)CC1CO1,848.5
acetyl,CC(=O)CC(=O)S,CC(=O)CC(=[OH+])S,854.0
bromo,O=C(S)CBr,[OH+]=C(S)CBr,795.1
ethyl,CCCC(=O)S,CCCC(=[OH+])S,814.6
hydroxy,O=C(S)CO,OCC(=[OH+])S,811.2
phenoxy,O=C(S)COc1ccccc1,[OH+]=C(S)COc1ccccc1,820.5
cyclobutyl,O=C(S)CC1CCC1,[OH+]=C(S)CC1CCC1,828.6
difluoromethyl,O=C(S)CC(F)F,[OH+]=C(S)CC(F)F,794.5
2-furyl,O=C(S)Cc1ccco1,[OH+]=C(S)Cc1ccco1,832.4
4-aminophenyl,Nc1ccc(CC(=O)S)cc1,Nc1ccc(CC(=[OH+])S)cc1,858.8
4-methylphenyl,Cc1ccc(CC(=O)S)cc1,Cc1ccc(CC(=[OH+])S)cc1,846.2
benzyl,O=C(S)CCc1ccccc1,[OH+]=C(S)CCc1ccccc1,847.2
4-pyridyl,O=C(S)Cc1ccncc1,[OH+]=C(S)Cc1ccncc1,813.4